Conformers of O[C@H](c1ccccc1)[C@H]1CCC[C@H]2CCCCS[C@@H]2CC1, calculated (isolated molecules, atoms numbered as in the SMILES, hydrogens last, ±0.4 kJ/mol):

conformer	shape	energy above the lowest (kJ/mol)
1	H22-O1-C2-C3 -52°; O1-C2-C3-C4 -48°; O1-C2-C9-C10 174°	0.0
2	H22-O1-C2-C3 -50°; O1-C2-C3-C4 131°; O1-C2-C9-C10 174°	3.0
3	H22-O1-C2-C3 -59°; O1-C2-C3-C4 -19°; O1-C2-C9-C10 -70°	5.2
4	H22-O1-C2-C3 -50°; O1-C2-C3-C4 -50°; O1-C2-C9-C10 176°	5.2
5	H22-O1-C2-C3 -49°; O1-C2-C3-C4 143°; O1-C2-C9-C10 57°	10.7